Heats of reaction, calculated (gas phase, 298.15 K, ±0.8 kcal/mol)

reaction	type	heat of reaction (kcal/mol)	ΔG (kcal/mol)
O=C(O)CNc1ccc(C(F)(F)F)cc1 + CN (methylamine) ⇌ CNC(=O)CNc1ccc(C(F)(F)F)cc1 + O (water)	condensation of the acid with methylamine	-8.1	-7.1
O=C(O)CNc1ccc(C(F)(F)F)cc1 + ClCl (chlorine) ⇌ O=C(O)CNc1ccc(C(F)(F)F)c(Cl)c1 + Cl (hydrogen chloride)	chlorination of the aromatic ring	-26.5	-25.8
O=C(O)CNc1ccc(C(F)(F)F)cc1 + O[N+](=O)[O-] (nitric acid) ⇌ O=C(O)CNc1ccc(C(F)(F)F)c([N+](=O)[O-])c1 + O (water)	nitration of the aromatic ring with nitric acid	-22.9	-21.2
O=C(O)CNc1ccc(C(F)(F)F)cc1 + C (methane) ⇌ Cc1ccc(NCC(=O)O)cc1 + FC(F)F (fluoroform)	exchange of groups with methane	7.1	4.6
CC(=O)Oc1cc(Cl)ccn1 + C (methane) ⇌ CC (ethane) + O=COc1cc(Cl)ccn1	exchange of groups with methane	9.8	9.3
CC(=O)Oc1cc(Cl)ccn1 + O[N+](=O)[O-] (nitric acid) ⇌ CC(=O)Oc1cc(Cl)cc([N+](=O)[O-])n1 + O (water)	nitration of the aromatic ring with nitric acid	-26.5	-25.1
CC(=O)Oc1cc(Cl)ccn1 + ClCl (chlorine) ⇌ O=C(CCl)Oc1cc(Cl)ccn1 + Cl (hydrogen chloride)	chlorination of a saturated carbon	-22.4	-21.6
CC(=O)Oc1cc(Cl)ccn1 + O[N+](=O)[O-] (nitric acid) ⇌ CC(=O)Oc1cc(Cl)c([N+](=O)[O-])cn1 + O (water)	nitration of the aromatic ring with nitric acid	-21.0	-19.7
COc1cccc2ccc(CN)cc12 + ClCl (chlorine) ⇌ COc1cc(Cl)cc2ccc(CN)cc12 + Cl (hydrogen chloride)	chlorination of the aromatic ring	-29.8	-29.3
COc1cccc2ccc(CN)cc12 + ClCl (chlorine) ⇌ COc1cccc2c(Cl)cc(CN)cc12 + Cl (hydrogen chloride)	chlorination of the aromatic ring	-29.5	-28.9
COc1cccc2ccc(CN)cc12 + O[N+](=O)[O-] (nitric acid) ⇌ COc1cccc2ccc(CN)c([N+](=O)[O-])c12 + O (water)	nitration of the aromatic ring with nitric acid	-24.6	-22.8
COc1cccc2ccc(CN)cc12 + ClCl (chlorine) ⇌ COc1cccc2ccc(C(N)Cl)cc12 + Cl (hydrogen chloride)	chlorination of a saturated carbon	-34.4	-33.3
CS(=O)(=O)c1cc(Cc2ccccc2)n[nH]1 + ClCl (chlorine) ⇌ CS(=O)(=O)c1cc(C(Cl)c2ccccc2)n[nH]1 + Cl (hydrogen chloride)	chlorination of a saturated carbon	-26.9	-26.3
CS(=O)(=O)c1cc(Cc2ccccc2)n[nH]1 + O[N+](=O)[O-] (nitric acid) ⇌ CS(=O)(=O)c1[nH]nc(Cc2ccccc2)c1[N+](=O)[O-] + O (water)	nitration of the aromatic ring with nitric acid	-25.8	-23.3
CS(=O)(=O)c1cc(Cc2ccccc2)n[nH]1 + O[N+](=O)[O-] (nitric acid) ⇌ CS(=O)(=O)c1cc(Cc2cccc([N+](=O)[O-])c2)n[nH]1 + O (water)	nitration of the aromatic ring with nitric acid	-30.7	-28.8
CC(=O)Oc1cc(Cl)nc(Br)c1 + ClCl (chlorine) ⇌ CC(=O)Oc1cc(Cl)nc(Br)c1Cl + Cl (hydrogen chloride)	chlorination of the aromatic ring	-25.2	-24.5
CC(=O)Oc1cc(Cl)nc(Br)c1 + O[N+](=O)[O-] (nitric acid) ⇌ CC(=O)Oc1cc(Cl)nc(Br)c1[N+](=O)[O-] + O (water)	nitration of the aromatic ring with nitric acid	-19.2	-17.7
CC(=O)Oc1cc(Cl)nc(Br)c1 + ClCl (chlorine) ⇌ CC(=O)Oc1cc(Br)nc(Cl)c1Cl + Cl (hydrogen chloride)	chlorination of the aromatic ring	-25.2	-24.5
CC(=O)Oc1cc(Cl)nc(Br)c1 + Cl (hydrogen chloride) ⇌ CC(=O)Oc1cc(Cl)nc(Cl)c1 + Br (hydrogen bromide)	exchange of bromine for chlorine	0.5	0.6
CSC1CCN(OC(C)=O)CC1 + ClCl (chlorine) ⇌ CSC1(Cl)CCN(OC(C)=O)CC1 + Cl (hydrogen chloride)	chlorination of a saturated carbon	-32.2	-30.9
CSC1CCN(OC(C)=O)CC1 + OO (hydrogen peroxide) ⇌ CC(=O)ON1CCC(S(C)=O)CC1 + O (water)	oxidation of the sulfur atom with hydrogen peroxide	-52.9	-51.0
CSC1CCN(OC(C)=O)CC1 + ClCl (chlorine) ⇌ CC(=O)ON1CCC(SCCl)CC1 + Cl (hydrogen chloride)	chlorination of a saturated carbon	-27.9	-26.5
CSC1CCN(OC(C)=O)CC1 + C (methane) ⇌ CC (ethane) + CSC1CCN(OC=O)CC1	exchange of groups with methane	8.4	8.2